# Calculated dissociation curves of cyanide ([C-]#N) and benzonitrile (N#Cc1ccccc1), N···C (isolated molecules, molecules kept rigid in the shapes that they have in contact, zero with the same shapes far apart, ±0.1 kcal/mol)

distance (Å): energy (kcal/mol)
2.78: -11.8
2.98: -15.1
3.18: -15.9
3.38: -15.4
3.58: -14.4
3.88: -12.6
4.18: -10.8
4.68: -8.5
5.18: -6.8
6.18: -4.5
7.18: -3.3
9.18: -2.1